# Isomers (calculated, isolated molecules, 298.15 K)

## C8H16O2S2 (±0.9 kJ/mol)

isomer	relative enthalpy (kJ/mol)
C[S@@](=O)[C@@H]1CC[C@@H]([S@](C)=O)CC1	0
C[S@](=O)[C@@H]1CC[C@@H]([S@](C)=O)CC1	0
C[S@](=O)[C@@H]1CC[C@H]([S@](C)=O)CC1	3
C[S@@](=O)[C@@H]1CC[C@H]([S@](C)=O)CC1	6

## C5H8BNO5 (±0.9 kJ/mol)

isomer	relative enthalpy (kJ/mol)
NC(=O)[C@H](O)/C=C\C(=O)B(O)O	0
NC(=O)[C@H](O)/C=C/C(=O)B(O)O	12

## C8H8O2S (±0.9 kJ/mol)

isomer	relative enthalpy (kJ/mol)
COC(=O)/C=C/c1cccs1	0
COC(=O)/C=C\c1cccs1	17

## C13H15NO (±1 kJ/mol)

isomer	relative enthalpy (kJ/mol)
C=CO[C@H](/C=C/C(=C)C)c1ccncc1	0
C=CO[C@H](/C=C\C(=C)C)c1ccncc1	15

## C15H16F3N3O (±1.3 kJ/mol)

isomer	relative enthalpy (kJ/mol)
C#C[C@H]1Cc2ncnnc2C[C@@H]2C[C@H](OC(F)(F)F)CC[C@H]21	0
C#C[C@H]1Cc2ncnnc2C[C@H]2C[C@@H](OC(F)(F)F)CC[C@@H]21	6
C#C[C@H]1Cc2ncnnc2C[C@H]2C[C@H](OC(F)(F)F)CC[C@@H]21	6
C#C[C@H]1Cc2ncnnc2C[C@H]2C[C@H](OC(F)(F)F)CC[C@H]21	13

## C9H17NO2 (±0.9 kJ/mol)

isomer	relative enthalpy (kJ/mol)
CC(C)(C)[C@H]1NC(=O)[C@@H]1CCO	0
CC(C)(C)[C@H]1NC(=O)[C@H]1CCO	17

## C12H16O3S (±1.1 kJ/mol)

isomer	relative enthalpy (kJ/mol)
COc1ccc([C@H]2CC[C@@H]2S(C)(=O)=O)cc1	0
COc1ccc([C@H]2CC[C@H]2S(C)(=O)=O)cc1	7

## C11H9NS (±2 kJ/mol)

isomer	relative enthalpy (kJ/mol)
Sc1cncc(-c2ccccc2)c1	0
Sc1cnccc1-c1ccccc1	2